Calculated conformers of C[C@H](CBr)[C@H]1CC[C@@H]1S(=O)(=O)CO (isolated molecules, atoms numbered as in the SMILES, hydrogens last, ±0.4 kJ/mol)

conformer	shape	relative energy (kJ/mol)
1	C1-C2-C3-Br4 66°; C1-C2-C5-C6 -171°; C7-C8-S9-O10 176°; C8-S9-C12-O13 67°; S9-C12-O13-H28 55°	0.0
2	C1-C2-C3-Br4 -64°; C1-C2-C5-C6 -170°; C7-C8-S9-O10 72°; C8-S9-C12-O13 -63°; S9-C12-O13-H28 -56°	1.3
3	C1-C2-C3-Br4 -66°; C1-C2-C5-C6 -178°; C7-C8-S9-O10 179°; C8-S9-C12-O13 -72°; S9-C12-O13-H28 -52°	2.0
4	C1-C2-C3-Br4 172°; C1-C2-C5-C6 -64°; C7-C8-S9-O10 -178°; C8-S9-C12-O13 71°; S9-C12-O13-H28 51°	2.4
5	C1-C2-C3-Br4 170°; C1-C2-C5-C6 -164°; C7-C8-S9-O10 -56°; C8-S9-C12-O13 67°; S9-C12-O13-H28 55°	3.0